**Conformers, calculated (isolated molecules, atoms numbered as in the SMILES, hydrogens last, machine-learned potential, ±0.4 kJ/mol)**

N#Cc1ccc([C@@H](O)[C@H](O)C=O)cc1:

{"conformer": "1", "shape": "C5-C6-C7-O8 144°; C6-C7-O8-H18 168°; C6-C7-C9-O10 -172°; C7-C9-O10-H20 -117°; C7-C9-C11-O12 115°; hydrogen bond O8-H···O10 2.17 Å; hydrogen bond O10-H···O12 2.03 Å", "energy_above_the_lowest_kj_per_mol": 0.0}
{"conformer": "2", "shape": "C5-C6-C7-O8 -22°; C6-C7-O8-H18 -63°; C6-C7-C9-O10 66°; C7-C9-O10-H20 -124°; C7-C9-C11-O12 124°; hydrogen bond O10-H···O12 2.03 Å", "energy_above_the_lowest_kj_per_mol": 3.6}
{"conformer": "3", "shape": "C5-C6-C7-O8 -120°; C6-C7-O8-H18 70°; C6-C7-C9-O10 -67°; C7-C9-O10-H20 -129°; C7-C9-C11-O12 127°; hydrogen bond O10-H···O12 2.02 Å", "energy_above_the_lowest_kj_per_mol": 4.2}
{"conformer": "4", "shape": "C5-C6-C7-O8 166°; C6-C7-O8-H18 -164°; C6-C7-C9-O10 71°; C7-C9-O10-H20 -126°; C7-C9-C11-O12 127°; hydrogen bond O10-H···O12 2.02 Å", "energy_above_the_lowest_kj_per_mol": 7.4}
{"conformer": "5", "shape": "C5-C6-C7-O8 -14°; C6-C7-O8-H18 -165°; C6-C7-C9-O10 -65°; C7-C9-O10-H20 -41°; C7-C9-C11-O12 -2°; hydrogen bond O8-H···O12 2.24 Å; hydrogen bond O10-H···O8 2.28 Å", "energy_above_the_lowest_kj_per_mol": 8.8}

NC(=O)[C@@H](O)[C@H](O)C=O:

{"conformer": "1", "shape": "H10-N1-C2-O3 2°; N1-C2-C4-O5 23°; C2-C4-O5-H13 74°; C2-C4-C6-O7 65°; C4-C6-O7-H15 -51°; hydrogen bond O5-H···O9 2.00 Å; hydrogen bond O7-H···O3 1.92 Å", "energy_above_the_lowest_kj_per_mol": 0.0}
{"conformer": "2", "shape": "H10-N1-C2-O3 -6°; N1-C2-C4-O5 -180°; C2-C4-O5-H13 -5°; C2-C4-C6-O7 70°; C4-C6-O7-H15 -137°; hydrogen bond N1-H···O7 2.17 Å; hydrogen bond O5-H···O3 1.94 Å; hydrogen bond O7-H···O9 2.02 Å", "energy_above_the_lowest_kj_per_mol": 0.3}
{"conformer": "3", "shape": "H10-N1-C2-O3 180°; N1-C2-C4-O5 1°; C2-C4-O5-H13 163°; C2-C4-C6-O7 -167°; C4-C6-O7-H15 -116°; hydrogen bond O5-H···O7 2.09 Å; hydrogen bond O7-H···O9 1.98 Å", "energy_above_the_lowest_kj_per_mol": 2.7}
{"conformer": "4", "shape": "H10-N1-C2-O3 -2°; N1-C2-C4-O5 176°; C2-C4-O5-H13 5°; C2-C4-C6-O7 -152°; C4-C6-O7-H15 34°; hydrogen bond N1-H···O9 1.95 Å; hydrogen bond O5-H···O3 1.88 Å; hydrogen bond O7-H···O5 1.99 Å", "energy_above_the_lowest_kj_per_mol": 5.2}
{"conformer": "5", "shape": "H10-N1-C2-O3 -177°; N1-C2-C4-O5 7°; C2-C4-O5-H13 89°; C2-C4-C6-O7 -79°; C4-C6-O7-H15 -131°; hydrogen bond O5-H···O7 2.09 Å; hydrogen bond O7-H···O9 2.03 Å", "energy_above_the_lowest_kj_per_mol": 5.4}

NC[C@@H](O)[C@@H](O)C=O:

{"conformer": "1", "shape": "H9-N1-C2-C3 154°; N1-C2-C3-O4 -52°; C2-C3-O4-H14 36°; C2-C3-C5-O6 53°; C3-C5-O6-H16 126°; hydrogen bond O4-H···N1 2.15 Å; hydrogen bond O6-H···O8 2.02 Å", "energy_above_the_lowest_kj_per_mol": 0.0}
{"conformer": "2", "shape": "H9-N1-C2-C3 81°; N1-C2-C3-O4 52°; C2-C3-O4-H14 -36°; C2-C3-C5-O6 59°; C3-C5-O6-H16 124°; hydrogen bond O4-H···N1 2.13 Å; hydrogen bond O6-H···O8 2.02 Å", "energy_above_the_lowest_kj_per_mol": 1.2}
{"conformer": "3", "shape": "H9-N1-C2-C3 60°; N1-C2-C3-O4 -56°; C2-C3-O4-H14 176°; C2-C3-C5-O6 177°; C3-C5-O6-H16 129°; hydrogen bond O6-H···O8 1.97 Å", "energy_above_the_lowest_kj_per_mol": 6.1}